**Computed conformers (gas phase, atoms numbered as in the SMILES, hydrogens last, ±0.1 kcal/mol)**

FC(F)(F)[C@@H](Oc1ccccc1S)c1cc(S)co1

conformer  shape                                                                                            ΔE (kcal/mol)
1          F1-C2-C5-O6 62°; C2-C5-O6-C7 -168°; C5-O6-C7-C8 3°; C11-C12-S13-H25 175°; C2-C5-C14-C15 -75°     0.00
2          F1-C2-C5-O6 -177°; C2-C5-O6-C7 -154°; C5-O6-C7-C8 73°; C11-C12-S13-H25 173°; C2-C5-C14-C15 133°  0.91
3          F1-C2-C5-O6 -178°; C2-C5-O6-C7 -165°; C5-O6-C7-C8 -1°; C11-C12-S13-H25 176°; C2-C5-C14-C15 -78°  1.16
4          F1-C2-C5-O6 -56°; C2-C5-O6-C7 -157°; C5-O6-C7-C8 74°; C11-C12-S13-H25 172°; C2-C5-C14-C15 136°   2.24
5          F1-C2-C5-O6 -61°; C2-C5-O6-C7 -168°; C5-O6-C7-C8 6°; C11-C12-S13-H25 -177°; C2-C5-C14-C15 99°    2.48

FC(F)(F)[C@@]1(CN2CCCNC2)CC[C@@H]2CCCN[C@H]2C1

conformer  shape                                                  ΔE (kcal/mol)
1          F1-C2-C5-C6 -62°; C2-C5-C6-N7 177°; C5-C6-N7-C8 125°   0.00
2          F1-C2-C5-C6 179°; C2-C5-C6-N7 179°; C5-C6-N7-C8 118°   0.55
3          F1-C2-C5-C6 65°; C2-C5-C6-N7 -69°; C5-C6-N7-C8 105°    0.72
4          F1-C2-C5-C6 -56°; C2-C5-C6-N7 -70°; C5-C6-N7-C8 -119°  1.78
5          F1-C2-C5-C6 60°; C2-C5-C6-N7 -178°; C5-C6-N7-C8 109°   2.46

FC(F)(F)[C@@]1(CN2CCCNC2)CC[C@H]2CCCN[C@@H]2C1

conformer  shape                                                                                                                                                                                                         ΔE (kcal/mol)
1          F1-C2-C5-C6 -180°; C2-C5-C6-N7 -180°; C5-C6-N7-C8 118°; C2 on C5 axial; C6 on C5 equatorial; C16 on C15 equatorial; N19 on C20 equatorial; C6 on N7 equatorial; C14 on C15 equatorial; C21 on C20 equatorial  0.00
2          F1-C2-C5-C6 70°; C2-C5-C6-N7 -66°; C5-C6-N7-C8 110°; C2 on C5 axial; C6 on C5 equatorial; C16 on C15 equatorial; N19 on C20 equatorial; C6 on N7 equatorial; C14 on C15 equatorial; C21 on C20 equatorial     1.41
3          F1-C2-C5-C6 54°; C2-C5-C6-N7 67°; C5-C6-N7-C8 121°; C2 on C5 axial; C6 on C5 equatorial; C16 on C15 equatorial; N19 on C20 equatorial; C6 on N7 equatorial; C14 on C15 equatorial; C21 on C20 equatorial      1.64
4          F1-C2-C5-C6 172°; C2-C5-C6-N7 67°; C5-C6-N7-C8 -113°; C2 on C5 axial; C6 on C5 equatorial; C16 on C15 equatorial; N19 on C20 equatorial; C6 on N7 axial; C14 on C15 equatorial; C21 on C20 equatorial         3.19

FC(F)(F)[C@@]1(CN2CCCNC2)CC[C@H]2CCCN[C@H]2C1

conformer  shape                                                   ΔE (kcal/mol)
1          F1-C2-C5-C6 -51°; C2-C5-C6-N7 -68°; C5-C6-N7-C8 -113°   0.00
2          F1-C2-C5-C6 180°; C2-C5-C6-N7 -179°; C5-C6-N7-C8 -105°  4.75
3          F1-C2-C5-C6 53°; C2-C5-C6-N7 64°; C5-C6-N7-C8 -112°     4.88
4          F1-C2-C5-C6 -55°; C2-C5-C6-N7 -177°; C5-C6-N7-C8 97°    6.09
5          F1-C2-C5-C6 69°; C2-C5-C6-N7 -64°; C5-C6-N7-C8 105°     6.55

FC(F)(F)[C@@]1(Cc2ccc[nH]2)CCC[C@@H]2CCC[C@@H]2C1

conformer  shape                                                 ΔE (kcal/mol)
1          F1-C2-C5-C6 47°; C2-C5-C6-C7 58°; C5-C6-C7-C8 90°     0.00
2          F1-C2-C5-C6 64°; C2-C5-C6-C7 179°; C5-C6-C7-C8 84°    0.54
3          F1-C2-C5-C6 58°; C2-C5-C6-C7 -92°; C5-C6-C7-C8 -109°  0.65
4          F1-C2-C5-C6 -50°; C2-C5-C6-C7 -60°; C5-C6-C7-C8 -90°  1.04

FC(F)(F)[C@@]1(Cc2ccc[nH]2)CCC[C@@H]2CCC[C@H]2C1

conformer  shape                                                 ΔE (kcal/mol)
1          F1-C2-C5-C6 65°; C2-C5-C6-C7 -165°; C5-C6-C7-C8 94°   0.00
2          F1-C2-C5-C6 75°; C2-C5-C6-C7 -57°; C5-C6-C7-C8 -93°   0.31
3          F1-C2-C5-C6 75°; C2-C5-C6-C7 -57°; C5-C6-C7-C8 -93°   0.36
4          F1-C2-C5-C6 -177°; C2-C5-C6-C7 91°; C5-C6-C7-C8 108°  0.77
5          F1-C2-C5-C6 -180°; C2-C5-C6-C7 87°; C5-C6-C7-C8 113°  1.96